## Conformers (computed, gas phase, atoms numbered as in the SMILES, hydrogens last, ±0.1 kcal/mol)

### COc1ccc(/C=C\CC=O)cc1

{"conformer": "1", "shape": "C1-O2-C3-C4 -180°; C5-C6-C7-C8 145°; C7-C8-C9-C10 102°; C8-C9-C10-O11 -117°", "relative_energy_kcal_per_mol": 0.00}
{"conformer": "2", "shape": "C1-O2-C3-C4 180°; C5-C6-C7-C8 135°; C7-C8-C9-C10 103°; C8-C9-C10-O11 -10°", "relative_energy_kcal_per_mol": 0.59}
{"conformer": "3", "shape": "C1-O2-C3-C4 0°; C5-C6-C7-C8 136°; C7-C8-C9-C10 104°; C8-C9-C10-O11 -9°", "relative_energy_kcal_per_mol": 0.72}
{"conformer": "4", "shape": "C1-O2-C3-C4 179°; C5-C6-C7-C8 140°; C7-C8-C9-C10 -127°; C8-C9-C10-O11 -119°", "relative_energy_kcal_per_mol": 1.09}
{"conformer": "5", "shape": "C1-O2-C3-C4 -2°; C5-C6-C7-C8 35°; C7-C8-C9-C10 43°; C8-C9-C10-O11 -153°", "relative_energy_kcal_per_mol": 1.17}

### COc1ccc(/C=C\CCCO)cc1

{"conformer": "1", "shape": "C1-O2-C3-C4 -1°; C5-C6-C7-C8 52°; C7-C8-C9-C10 103°; C8-C9-C10-C11 -64°; C9-C10-C11-O12 -60°", "relative_energy_kcal_per_mol": 0.00}
{"conformer": "2", "shape": "C1-O2-C3-C4 -179°; C5-C6-C7-C8 142°; C7-C8-C9-C10 124°; C8-C9-C10-C11 -69°; C9-C10-C11-O12 -65°", "relative_energy_kcal_per_mol": 0.95}
{"conformer": "3", "shape": "C1-O2-C3-C4 -1°; C5-C6-C7-C8 139°; C7-C8-C9-C10 -127°; C8-C9-C10-C11 69°; C9-C10-C11-O12 -71°", "relative_energy_kcal_per_mol": 0.97}
{"conformer": "4", "shape": "C1-O2-C3-C4 -179°; C5-C6-C7-C8 -141°; C7-C8-C9-C10 134°; C8-C9-C10-C11 -65°; C9-C10-C11-O12 -179°", "relative_energy_kcal_per_mol": 1.81}
{"conformer": "5", "shape": "C1-O2-C3-C4 -180°; C5-C6-C7-C8 141°; C7-C8-C9-C10 108°; C8-C9-C10-C11 -180°; C9-C10-C11-O12 179°", "relative_energy_kcal_per_mol": 1.89}